## Calculated electron affinities of radicals (gas phase, 298.15 K, ±0.02 eV)

| radical | anion | electron affinity (eV) |
| --- | --- | --- |
| CCCCC(Cl)C[NH] | CCCCC(Cl)C[NH-] | 1.286 |
| CS(=O)(=O)[C]1C=COC1 | CS(=O)(=O)[C-]1C=COC1 | 1.610 |
| CSC(O)C(=O)O[CH]C(N)=O | CSC(O)C(=O)O[CH-]C(N)=O | 1.986 |
| CS[C](O)C(=O)OCC(N)=O | CS[C-](O)C(=O)OCC(N)=O | 2.101 |
| [CH2]S(=O)(=O)C1C=COC1 | [CH2-]S(=O)(=O)C1C=COC1 | 2.404 |
| [CH2]C(=O)c1cccc2cc(C(F)(F)F)[nH]c12 | [CH2-]C(=O)c1cccc2cc(C(F)(F)F)[nH]c12 | 2.574 |
| CSC(O)C(=O)OCC([NH])=O | CSC(O)C(=O)OCC([NH-])=O | 3.370 |
| CC(=O)c1cccc2c1[N]C(C(F)(F)F)=C2 | CC(=O)c1cccc2cc(C(F)(F)F)[n-]c12 | 3.414 |